**Enthalpies of isomers (computed, gas phase, 298.15 K)**

C5H11O5PS (±2 kJ/mol)

isomer	ΔH relative to the lowest isomer listed (kJ/mol)
COP(=O)(OC)OCC(=O)CS	22.6
CS(=O)(=O)C/C=C\CP(=O)(O)O	0.0

C11H11NO3 (±1 kJ/mol)

isomer	ΔH relative to the lowest isomer listed (kJ/mol)
CC(=O)OCC(=O)/C=C\c1ccncc1	14.6
CC(=O)OCC(=O)/C=C/c1ccncc1	0.0

C4H8ClNO (±0.7 kJ/mol)

isomer	ΔH relative to the lowest isomer listed (kJ/mol)
OCC/C=N\CCl	23.5
OCC/C=N/CCl	0.0

C5H7NO3 (±0.8 kJ/mol)

isomer	ΔH relative to the lowest isomer listed (kJ/mol)
O=[N+]([O-])/C=C(/O)C1CC1	32.4
O=[N+]([O-])/C=C(\O)C1CC1	0.0

C14H19N5OS2 (±4 kJ/mol)

isomer	ΔH relative to the lowest isomer listed (kJ/mol)
OCC[C@H](CN[C@H]1CCSc2ccccc21)Sc1nn[nH]n1	54.0
N[C@H]1CC[C@H](Nc2ccnc(Sc3nncs3)c2)CC[C@@H]1O	0.0

C10H13F2N3O5 (±1.3 kJ/mol)

isomer	ΔH relative to the lowest isomer listed (kJ/mol)
CC(=O)[C@H](CO)[C@@](O)(CC(F)(F)c1ncno1)C(N)=O	2.2
CC(=O)[C@H](CO)[C@](O)(CC(F)(F)c1ncno1)C(N)=O	0.0